Computed enthalpies of isomers (isolated molecules, 298.15 K)

C7H12N2O2S (±0.01 eV)

| isomer | ΔH relative to the lowest isomer listed (eV) |
| --- | --- |
| NC(=O)[C@H]1CCC[C@](N)(C=O)S1 | 0.000 |
| NC(=O)[C@H]1CCC[C@@](N)(C=O)S1 | 0.052 |

C9H10FNO2 (±0.02 eV)

| isomer | ΔH relative to the lowest isomer listed (eV) |
| --- | --- |
| N[C@H](CC(=O)O)c1ccc(F)cc1 | 0.000 |
| NC(=O)C[C@H](O)c1ccc(F)cc1 | 0.013 |
| CC(=O)O[C@H](CF)c1ccncc1 | 0.580 |
| O=C(Cc1ccncc1)[C@H](O)CF | 1.060 |

C10H13NOS (±0.01 eV)

| isomer | ΔH relative to the lowest isomer listed (eV) |
| --- | --- |
| C/N=C(\S)Cc1ccc(OC)cc1 | 0.000 |
| C/N=C(/S)Cc1ccc(OC)cc1 | 0.170 |

C8H12ClN3O2 (±0.03 eV)

| isomer | ΔH relative to the lowest isomer listed (eV) |
| --- | --- |
| CCN(C)COC(=O)c1c[nH]c(Cl)n1 | 0.000 |
| Cc1ncc(C[C@H](O)Cl)c(NN)c1O | 0.511 |